## Computed reaction thermochemistry (gas phase, 298.15 K, ±0.03 eV)

{"reaction": "C=Cc1cnc(C#N)cn1 + BrBr → N#Cc1cnc(C(Br)CBr)cn1", "reaction_enthalpy_ev": -1.084, "gibbs_energy_of_reaction_ev": -0.590}